Geometry and vibrations (computed, isolated molecules, Å, at the energy minimum)

CC(=O)Nc1nsnc1OC(F)(F)F, C5H4F3N3O2S:

Vibrational wavenumbers, cm⁻¹: 25, 42, 69, 84, 86, 161, 189, 221, 236, 331, 337, 392, 434, 450, 529, 545, 549, 561, 627, 643, 681, 701, 732, 748, 803, 856, 905, 913, 999, 1042, 1064, 1206, 1233, 1266, 1299, 1315, 1378, 1418, 1464, 1485, 1494, 1568, 1613, 1781, 3068, 3143, 3181, 3596
Zero-point energy: 2.942 eV
Entropy at 298.15 K (vibrations below 60 cm^-1 counted as 60): 477.7 J/(mol K)
Rotational constants (GHz): 0.929, 0.396, 0.292

18
CC(=O)Nc1nsnc1OC(F)(F)F
F 3.891 0.802 -1.251
N -0.876 -0.993 1.244
S 0.233 -1.802 2.142
H -3.117 -0.847 -0.081
C -0.223 -0.286 0.354
C 3.360 0.049 -0.309
C 1.198 -0.459 0.466
C -2.096 0.854 -0.883
N 1.592 -1.261 1.403
C -3.164 0.239 -0.032
N -0.766 0.539 -0.602
H -4.120 0.597 -0.397
F 3.825 0.436 0.865
H -0.110 0.998 -1.216
O 2.004 0.219 -0.401
O -2.319 1.612 -1.799
H -3.025 0.512 1.011
F 3.712 -1.208 -0.514

CC(=O)c1c[nH]c(C2CC2)n1, C8H10N2O:

Vibrational wavenumbers, cm⁻¹: 26, 69, 110, 112, 119, 216, 218, 359, 410, 421, 482, 544, 572, 633, 678, 695, 744, 799, 800, 828, 915, 922, 952, 996, 1003, 1046, 1064, 1092, 1100, 1118, 1120, 1153, 1213, 1215, 1234, 1338, 1350, 1400, 1422, 1464, 1467, 1468, 1476, 1517, 1586, 1605, 1741, 3054, 3125, 3151, 3154, 3168, 3176, 3244, 3256, 3293, 3668
Zero-point energy: 4.655 eV
Entropy at 298.15 K (vibrations below 60 cm^-1 counted as 60): 424.0 J/(mol K)
Rotational constants (GHz): 2.452, 0.669, 0.550

21
CC(=O)c1c[nH]c(C2CC2)n1
H -0.060 -2.602 0.071
C -0.742 1.339 -0.263
C 1.928 -1.937 0.759
C 0.992 -2.644 -0.166
N 0.941 0.858 -1.549
H -0.100 2.713 -1.898
C 0.760 -0.144 -0.638
H 1.650 0.886 -2.259
H -1.831 1.086 2.296
C 1.615 -1.337 -0.590
C -1.896 2.002 0.368
H -2.913 0.306 1.169
H 1.495 -1.429 1.607
O -2.283 3.084 -0.033
C -0.012 1.813 -1.320
H 2.916 -2.346 0.902
N -0.250 0.117 0.154
C -2.557 1.278 1.507
H -3.380 1.877 1.882
H 1.335 -3.540 -0.659
H 2.391 -1.379 -1.341

C#C[C@H]1C[C@H](C(=O)O)CC[C@H]1C(=O)O, C10H12O4:

Vibrational wavenumbers, cm⁻¹: 26, 49, 60, 87, 116, 138, 190, 220, 245, 257, 312, 348, 394, 453, 474, 495, 534, 592, 605, 635, 637, 652, 660, 682, 734, 754, 801, 830, 889, 920, 944, 952, 1006, 1043, 1059, 1103, 1114, 1133, 1147, 1172, 1224, 1233, 1262, 1274, 1298, 1315, 1327, 1337, 1353, 1375, 1385, 1393, 1422, 1432, 1489, 1496, 1505, 1813, 1820, 2171, 3030, 3035, 3043, 3055, 3058, 3074, 3098, 3109, 3110, 3461, 3768, 3773
Zero-point energy: 5.704 eV
Entropy at 298.15 K (vibrations below 60 cm^-1 counted as 60): 483.4 J/(mol K)
Rotational constants (GHz): 1.390, 0.405, 0.363

26
C#C[C@H]1C[C@H](C(=O)O)CC[C@H]1C(=O)O
C 0.614 0.926 0.569
H -1.471 1.414 0.428
H 3.626 0.621 -1.615
C 0.406 -0.373 1.379
C 0.037 -1.542 0.479
H 2.727 0.069 3.519
H -2.823 1.470 -3.358
O 1.942 0.346 3.031
H -0.413 -0.173 2.078
O -3.347 -0.045 -1.757
C -2.241 0.387 -1.953
H -0.484 2.123 -0.853
C -0.642 1.225 -0.259
C 1.620 -0.686 2.219
H -0.124 -2.431 1.087
H -0.189 -0.094 -1.879
H 0.777 1.747 1.268
H -1.446 -2.059 -1.002
C -1.005 0.043 -1.165
O 2.240 -1.715 2.204
H -2.068 -1.085 0.310
O -1.979 1.286 -2.926
C -1.205 -1.225 -0.345
H 0.883 -1.761 -0.176
C 1.798 0.822 -0.288
C 2.767 0.711 -0.997

N#C[C@](N)(O)Cc1ccc([N+](=O)[O-])cc1, C9H9N3O3:

Vibrational wavenumbers, cm⁻¹: 35, 49, 56, 78, 128, 168, 192, 230, 270, 307, 312, 344, 364, 422, 423, 424, 446, 503, 529, 585, 618, 641, 671, 710, 725, 777, 830, 857, 866, 872, 888, 905, 988, 1000, 1014, 1036, 1082, 1124, 1134, 1139, 1200, 1220, 1235, 1317, 1334, 1344, 1362, 1387, 1401, 1449, 1481, 1536, 1588, 1651, 1655, 1670, 2290, 3060, 3124, 3187, 3197, 3235, 3238, 3509, 3597, 3778
Zero-point energy: 4.884 eV
Entropy at 298.15 K (vibrations below 60 cm^-1 counted as 60): 487.6 J/(mol K)
Rotational constants (GHz): 1.500, 0.301, 0.277

24
N#C[C@](N)(O)Cc1ccc([N+](=O)[O-])cc1
C -1.464 -0.837 -0.537
N -3.348 -1.468 0.837
C 2.303 -0.383 -0.364
O -1.234 -1.405 1.825
C 1.282 1.764 -0.857
H -0.379 -0.962 1.811
C -0.103 -0.204 -0.595
C 1.043 -0.968 -0.361
H 1.403 2.819 -1.047
H 0.949 -2.030 -0.181
H -3.780 -1.447 1.752
C -2.328 0.617 1.266
N 3.724 1.606 -0.621
H -2.153 -0.344 -1.221
O 4.684 0.899 -0.354
H 3.198 -0.957 -0.186
H -1.404 -1.891 -0.811
C 0.031 1.163 -0.844
N -2.465 1.726 1.561
H -3.201 -2.437 0.586
H -0.850 1.764 -1.023
C 2.395 0.977 -0.612
C -2.087 -0.797 0.869
O 3.783 2.794 -0.894